# Bond dissociation enthalpies (computed, isolated molecules, 298.15 K, from a machine-learned potential, ±0.5 kcal/mol)

## Nc1cccc(Cl)n1

bond: radicals formed; bond dissociation enthalpy (kcal/mol)
C-N: [NH2] (amino radical) + Clc1ccc[c]n1; 106.4
C-Cl: Nc1ccc[c]n1 + [Cl] (chlorine atom); 93.4
N-H: [NH]c1cccc(Cl)n1 + [H] (hydrogen atom); 95.3
C-H: Nc1[c]ccc(Cl)n1 + [H] (hydrogen atom); 114.1
C-H: Nc1c[c]cc(Cl)n1 + [H] (hydrogen atom); 112.5
C-H: Nc1cc[c]c(Cl)n1 + [H] (hydrogen atom); 115.9

## Nc1cccc(F)n1

C-N: [NH2] (amino radical) + Fc1ccc[c]n1; 106.7
C-F: Nc1ccc[c]n1 + [F] (fluorine atom); 126.8
N-H: [NH]c1cccc(F)n1 + [H] (hydrogen atom); 95.0
C-H: Nc1[c]ccc(F)n1 + [H] (hydrogen atom); 114.7
C-H: Nc1c[c]cc(F)n1 + [H] (hydrogen atom); 112.8
C-H: Nc1cc[c]c(F)n1 + [H] (hydrogen atom); 116.5

## Nc1cccc(N)n1

C-N: [NH2] (amino radical) + Nc1ccc[c]n1; 105.1
N-H: [NH]c1cccc(N)n1 + [H] (hydrogen atom); 93.4
C-H: Nc1[c]ccc(N)n1 + [H] (hydrogen atom); 114.5
C-H: Nc1c[c]cc(N)n1 + [H] (hydrogen atom); 112.1

## Nc1cccc(O)n1

C-N: [NH2] (amino radical) + Oc1ccc[c]n1; 106.0
C-O: Nc1ccc[c]n1 + [OH] (hydroxyl radical); 114.9
N-H: [NH]c1cccc(O)n1 + [H] (hydrogen atom); 93.7
C-H: Nc1[c]ccc(O)n1 + [H] (hydrogen atom); 114.8
C-H: Nc1c[c]cc(O)n1 + [H] (hydrogen atom); 112.5
C-H: Nc1cc[c]c(O)n1 + [H] (hydrogen atom); 116.2
O-H: Nc1cccc([O])n1 + [H] (hydrogen atom); 92.7